# Conformers, calculated (isolated molecules, atoms numbered as in the SMILES, hydrogens last, ±0.4 kJ/mol)

## C#Cc1n[nH]nc1/N=C(/OCc1ccc[nH]1)[C@H]1SCC[C@H]1O

| conformer | shape | relative energy (kJ/mol) |
| --- | --- | --- |
| 1 | N6-C7-N8-C9 55°; N8-C9-O10-C11 14°; C9-O10-C11-C12 106°; O10-C11-C12-C13 132°; N8-C9-C17-S18 141°; hydrogen bond N16-H···O22 2.03 Å; hydrogen bond O22-H···N6 1.97 Å | 0.0 |
| 2 | N6-C7-N8-C9 -110°; N8-C9-O10-C11 3°; C9-O10-C11-C12 -83°; O10-C11-C12-C13 -106°; N8-C9-C17-S18 117°; hydrogen bond N16-H···N8 2.24 Å | 8.0 |
| 3 | N6-C7-N8-C9 -61°; N8-C9-O10-C11 -5°; C9-O10-C11-C12 -173°; O10-C11-C12-C13 -112°; N8-C9-C17-S18 -30°; hydrogen bond O22-H···N6 1.93 Å | 14.9 |
| 4 | N6-C7-N8-C9 -75°; N8-C9-O10-C11 0°; C9-O10-C11-C12 -83°; O10-C11-C12-C13 -105°; N8-C9-C17-S18 -48°; hydrogen bond N16-H···N8 2.27 Å; hydrogen bond O22-H···N6 1.98 Å | 18.4 |
| 5 | N6-C7-N8-C9 -46°; N8-C9-O10-C11 6°; C9-O10-C11-C12 -83°; O10-C11-C12-C13 -103°; N8-C9-C17-S18 107°; hydrogen bond N16-H···N8 2.24 Å | 22.2 |

## C#Cc1n[nH]nc1/N=C(/OCc1ccc[nH]1)[C@H]1SCC[C@@H]1O

| conformer | shape | relative energy (kJ/mol) |
| --- | --- | --- |
| 1 | N6-C7-N8-C9 -60°; N8-C9-O10-C11 -2°; C9-O10-C11-C12 84°; O10-C11-C12-C13 105°; N8-C9-C17-S18 -37° | 0.0 |
| 2 | N6-C7-N8-C9 52°; N8-C9-O10-C11 -5°; C9-O10-C11-C12 -173°; O10-C11-C12-C13 -136°; N8-C9-C17-S18 137°; hydrogen bond O22-H···N6 2.02 Å | 0.8 |
| 3 | N6-C7-N8-C9 37°; N8-C9-O10-C11 -6°; C9-O10-C11-C12 -173°; O10-C11-C12-C13 -149°; N8-C9-C17-S18 147° | 3.3 |
| 4 | N6-C7-N8-C9 -84°; N8-C9-O10-C11 -3°; C9-O10-C11-C12 -81°; O10-C11-C12-C13 -103°; N8-C9-C17-S18 -52°; hydrogen bond N16-H···N8 2.26 Å | 12.6 |